# Conformers (calculated, isolated molecules, atoms numbered as in the SMILES, hydrogens last, from a machine-learned potential, ±0.4 kJ/mol)

## C#C[C@@H](C=C)OC(=O)CC(C)=O

conformer: shape | relative energy (kJ/mol)
- 1: C2-C3-C4-C5 -120°; C2-C3-O6-C7 80°; C3-O6-C7-O8 3°; O6-C7-C9-C10 74°; C7-C9-C10-C11 37° | 0.00
- 2: C2-C3-C4-C5 -4°; C2-C3-O6-C7 80°; C3-O6-C7-O8 3°; O6-C7-C9-C10 -174°; C7-C9-C10-C11 -72° | 0.41
- 3: C2-C3-C4-C5 -130°; C2-C3-O6-C7 152°; C3-O6-C7-O8 -3°; O6-C7-C9-C10 172°; C7-C9-C10-C11 72° | 1.07
- 4: C2-C3-C4-C5 123°; C2-C3-O6-C7 81°; C3-O6-C7-O8 4°; O6-C7-C9-C10 71°; C7-C9-C10-C11 41° | 1.14
- 5: C2-C3-C4-C5 -120°; C2-C3-O6-C7 81°; C3-O6-C7-O8 3°; O6-C7-C9-C10 -172°; C7-C9-C10-C11 -68° | 1.92

## C#C[C@@H](C=C)OC(=O)CC(C)C

- 1: C2-C3-C4-C5 -4°; C2-C3-O6-C7 84°; C3-O6-C7-O8 5°; O6-C7-C9-C10 67°; C7-C9-C10-C11 179° | 0.00
- 2: C2-C3-C4-C5 -4°; C2-C3-O6-C7 83°; C3-O6-C7-O8 4°; O6-C7-C9-C10 -157°; C7-C9-C10-C11 -170° | 0.15
- 3: C2-C3-C4-C5 -5°; C2-C3-O6-C7 83°; C3-O6-C7-O8 1°; O6-C7-C9-C10 153°; C7-C9-C10-C11 -66° | 0.23
- 4: C2-C3-C4-C5 -1°; C2-C3-O6-C7 153°; C3-O6-C7-O8 1°; O6-C7-C9-C10 65°; C7-C9-C10-C11 -178° | 0.81
- 5: C2-C3-C4-C5 125°; C2-C3-O6-C7 83°; C3-O6-C7-O8 4°; O6-C7-C9-C10 -160°; C7-C9-C10-C11 -170° | 2.38